# Calculated enthalpies of isomers (gas phase, 298.15 K)

## C17H20N2O (±0.9 kcal/mol)

isomer: ΔH relative to the lowest isomer listed (kcal/mol)
c1cc2ccc(C[C@@H]3CCCC[C@H]4OC[C@@H]34)cc2nn1: 71.3
O=C(Nc1ccc2ccccc2c1)NC1CCCCC1: 0.0
Oc1ccnc(CCCc2cncc3c2CCCC3)c1: 22.5
O=C(NCC1CCCC1)Nc1ccc2ccccc2c1: 7.2
O=C(Nc1ccc2ccccc2c1)[C@@H]1CCCCNC1: 19.7

## C12H14N2O (±0.2 kcal/mol)

CN(/C=C/c1ccc(C#N)cc1)CCO: 0.0
CN(/C=C\c1ccc(C#N)cc1)CCO: 5.0

## C11H20N2S (±0.2 kcal/mol)

C1C[C@@H]2CSCN[C@@]23CCCN[C@H]3C1: 5.2
C1C[C@@H]2CSCN[C@@]23CCCN[C@@H]3C1: 0.0
C1C[C@@H]2CSCN[C@]23CCCN[C@@H]3C1: 4.1
C1C[C@@H]2CSCN[C@]23CCCN[C@H]3C1: 12.6

## C4H4F3NO3 (±0.2 kcal/mol)

O=[N+]([O-])/C=C/COC(F)(F)F: 0.0
O=[N+]([O-])/C=C\COC(F)(F)F: 1.0